Reaction enthalpies from bond strengths (calculated, isolated molecules, 298.15 K, bond dissociation enthalpies in kJ/mol, machine-learned potential, ±2 kJ/mol)

CC(=O)Oc1ccc(Cl)cn1 + C -> CC + O=COc1ccc(Cl)cn1
Broken: C-C in CC(=O)Oc1ccc(Cl)cn1 388.4, C-H in C 438.0
Formed: C-C in CC 376.5, C-H in O=COc1ccc(Cl)cn1 407.7
ΔH = 826.4 - 784.2 = 42.2 kJ/mol